Computed conformers (isolated molecules, atoms numbered as in the SMILES, hydrogens last, from a machine-learned potential, ±0.1 kcal/mol)

CS(=O)(=O)C/C=C/C(=O)CS(C)(=O)=O:

conformer: shape | energy above the lowest (kcal/mol)
- 1: C1-S2-C5-C6 58°; S2-C5-C6-C7 85°; C6-C7-C8-O9 171°; C7-C8-C10-S11 88°; C8-C10-S11-C12 57° | 0.00
- 2: C1-S2-C5-C6 67°; S2-C5-C6-C7 -105°; C6-C7-C8-O9 12°; C7-C8-C10-S11 81°; C8-C10-S11-C12 67° | 0.01
- 3: C1-S2-C5-C6 -64°; S2-C5-C6-C7 119°; C6-C7-C8-O9 -8°; C7-C8-C10-S11 82°; C8-C10-S11-C12 65° | 1.73
- 4: C1-S2-C5-C6 -173°; S2-C5-C6-C7 -112°; C6-C7-C8-O9 169°; C7-C8-C10-S11 93°; C8-C10-S11-C12 65° | 1.80

CS(=O)(=O)C/C=C\C(=O)CS(C)(=O)=O:

- 1: C1-S2-C5-C6 -177°; S2-C5-C6-C7 94°; C6-C7-C8-O9 12°; C7-C8-C10-S11 66°; C8-C10-S11-C12 53° | 0.00
- 2: C1-S2-C5-C6 57°; S2-C5-C6-C7 87°; C6-C7-C8-O9 16°; C7-C8-C10-S11 71°; C8-C10-S11-C12 61° | 0.16
- 3: C1-S2-C5-C6 -69°; S2-C5-C6-C7 105°; C6-C7-C8-O9 -8°; C7-C8-C10-S11 -85°; C8-C10-S11-C12 -67° | 0.38
- 4: C1-S2-C5-C6 -67°; S2-C5-C6-C7 117°; C6-C7-C8-O9 25°; C7-C8-C10-S11 65°; C8-C10-S11-C12 166° | 1.23

CS(=O)(=O)C/C=C\C(=O)C[N+](=O)[O-]:

- 1: C1-S2-C5-C6 -70°; S2-C5-C6-C7 109°; C6-C7-C8-O9 -20°; C7-C8-C10-N11 -29°; C8-C10-N11-O12 103° | 0.00
- 2: C1-S2-C5-C6 -69°; S2-C5-C6-C7 102°; C6-C7-C8-O9 10°; C7-C8-C10-N11 51°; C8-C10-N11-O12 -137° | 0.04
- 3: C1-S2-C5-C6 -69°; S2-C5-C6-C7 103°; C6-C7-C8-O9 2°; C7-C8-C10-N11 46°; C8-C10-N11-O12 54° | 0.08
- 4: C1-S2-C5-C6 -68°; S2-C5-C6-C7 107°; C6-C7-C8-O9 -17°; C7-C8-C10-N11 81°; C8-C10-N11-O12 119° | 1.02
- 5: C1-S2-C5-C6 175°; S2-C5-C6-C7 -80°; C6-C7-C8-O9 -48°; C7-C8-C10-N11 83°; C8-C10-N11-O12 134° | 1.22